Electron affinities of radicals, computed (isolated molecules, 298.15 K, ±2 kJ/mol):

radical	anion	electron affinity (kJ/mol)
COC(=O)CO[CH]C(=O)O	COC(=O)CO[CH-]C(=O)O	158
COC(=O)[CH]OCBr	COC(=O)[CH-]OCBr	185
COC(=O)[CH]OCC(=O)O	COC(=O)[CH-]OCC(=O)O	226
COC(=O)COCC([O])=O	COC(=O)COCC(=O)[O-]	369